# Heats of reaction (computed, gas phase, 298.15 K, ±2 kJ/mol)

reaction: type; ΔH (kJ/mol); Gibbs energy of reaction (kJ/mol); log10 K
2-butanone, CCC(C)=O + hydroxylamine, NO → CCC(C)=NO + water, O: oxime formation; -42; -35; 6.1